**Bonds broken and formed (computed, gas phase, 298.15 K, bond dissociation enthalpies in kJ/mol, from a machine-learned potential, ±2 kJ/mol)**

Nc1cc[nH]c(=O)c1 + CCl -> Cc1cc[nH]c(=O)c1 + NCl
Broken: C-N in Nc1cc[nH]c(=O)c1 444, C-Cl in CCl 350
Formed: C-C in Cc1cc[nH]c(=O)c1 431, N-Cl in NCl 256
ΔH = 794 - 687 = 107 kJ/mol